Computed enthalpies of isomers of C6H8O4 (isolated molecules, 298.15 K, ±0.5 kcal/mol)

isomer	relative enthalpy (kcal/mol)
O=C(O)CCC(=O)[C@H]1CO1	26.7
COC(=O)CC(=O)C(C)=O	13.9
CC(=O)CC(=O)CC(=O)O	0.0